Reaction energies (calculated, isolated molecules, 298.15 K, machine-learned potential, ±0.6 kcal/mol)

reaction: type, heat of reaction (kcal/mol)
C#CCOCCN + methane (C) ⇌ C#CCOCC + methylamine (CN): exchange of groups with methane, 5.1
C#CCOCCN + hydrogen ([H][H]) ⇌ C=CCOCCN: hydrogenation of the C#C bond to C=C, -41.9
C#CC=COP(=O)(O)O + water (O) ⇌ C#CC=CO + phosphoric acid (O=P(O)(O)O): hydrolysis of the phosphate, -5.0
C#CC=COP(=O)(O)O + 1,3-butadiene (C=CC=C) ⇌ C#CC1CC=CCC1OP(=O)(O)O: Diels-Alder reaction with 1,3-butadiene, -41.8
CNc1cncnn1 + chlorine (ClCl) ⇌ CNc1nncnc1Cl + hydrogen chloride (Cl): chlorination of the aromatic ring, -32.4
CNc1cncnn1 + nitric acid (O[N+](=O)[O-]) ⇌ CNc1nncnc1[N+](=O)[O-] + water (O): nitration of the aromatic ring with nitric acid, -27.6
CN(C)CC(=O)CS + methane (C) ⇌ CCS + CN(C)CC=O: exchange of groups with methane, 9.4
CN(C)CC(=O)CS + chlorine (ClCl) ⇌ CN(C)C(Cl)C(=O)CS + hydrogen chloride (Cl): chlorination of a saturated carbon, -32.2
O=C(O)C1CC(F)CO1 + methylamine (CN) ⇌ CNC(=O)C1CC(F)CO1 + water (O): condensation of the acid with methylamine, -9.9
O=C(O)C1CC(F)CO1 ⇌ FC1CCOC1 + carbon dioxide (O=C=O): loss of carbon dioxide, -6.0
COCCC(C)C=[N+]=[N-] + chlorine (ClCl) ⇌ COC(Cl)CC(C)C=[N+]=[N-] + hydrogen chloride (Cl): chlorination of a saturated carbon, -35.7
COCCC(C)C=[N+]=[N-] + chlorine (ClCl) ⇌ COCCC(C)(Cl)C=[N+]=[N-] + hydrogen chloride (Cl): chlorination of a saturated carbon, -31.9
C1CC(C2CO2)O1 + water (O) ⇌ OCC(O)C1CCO1: opening of the epoxide with water, -23.7
C1CC(C2CO2)O1 + chlorine (ClCl) ⇌ ClC1OC1C1CCO1 + hydrogen chloride (Cl): chlorination of a saturated carbon, -30.9